# Computed tautomers (gas phase, 298.15 K, from a machine-learned potential, ±0.02 eV)

| tautomer A | tautomer B | ΔH (A to B) (eV) | ΔG (A to B) (eV) | B at equilibrium (%) |
| --- | --- | --- | --- | --- |
| CN(C)C(O)=C(O)OCCO | CN(C)C(O)C(=O)OCCO | -1.075 | -1.066 | >99 |
| CN(C)C(=O)C(O)OCCO | CN(C)C(O)C(=O)OCCO | 0.142 | 0.189 | <1 |